Conformers, computed (gas phase, atoms numbered as in the SMILES, hydrogens last, ±0.1 kcal/mol)

CN(C)[C@H]1CCC(=O)[C@H](C(F)(F)F)C1:

conformer	shape	energy above the lowest (kcal/mol)
1	C1-N2-C4-C5 -71°; C7-C9-C10-F11 58°	0.00
2	C1-N2-C4-C5 58°; C7-C9-C10-F11 63°	2.03
3	C1-N2-C4-C5 159°; C7-C9-C10-F11 -60°	2.27
4	C1-N2-C4-C5 54°; C7-C9-C10-F11 179°	2.37
5	C1-N2-C4-C5 -66°; C7-C9-C10-F11 -178°	2.75

CN(C)[C@H]1CCC(=O)[C@H](C2CC2)C1:

conformer	shape	energy above the lowest (kcal/mol)
1	C1-N2-C4-C5 60°; C7-C9-C10-C11 158°	0.00
2	C1-N2-C4-C5 60°; C7-C9-C10-C11 -101°	1.55
3	C1-N2-C4-C5 -54°; C7-C9-C10-C11 148°	1.99
4	C1-N2-C4-C5 160°; C7-C9-C10-C11 158°	4.17

CN(C)[C@H]1CCC(=O)[C@H](C=O)C1:

conformer	shape	energy above the lowest (kcal/mol)
1	C1-N2-C4-C5 59°; C7-C9-C10-O11 -132°	0.00
2	C1-N2-C4-C5 -178°; C7-C9-C10-O11 148°	0.86
3	C1-N2-C4-C5 163°; C7-C9-C10-O11 -128°	1.62
4	C1-N2-C4-C5 -50°; C7-C9-C10-O11 -125°	2.07
5	C1-N2-C4-C5 -53°; C7-C9-C10-O11 -5°	2.25

CN(C)[C@H]1CCC(=O)[C@H](CO)C1:

conformer	shape	energy above the lowest (kcal/mol)
1	C1-N2-C4-C5 -179°; C7-C9-C10-O11 -61°; C9-C10-O11-H27 69°; hydrogen bond O11-H···O8 2.16 Å	0.00
2	C1-N2-C4-C5 -177°; C7-C9-C10-O11 176°; C9-C10-O11-H27 -179°	2.15
3	C1-N2-C4-C5 -178°; C7-C9-C10-O11 176°; C9-C10-O11-H27 -79°	2.89
4	C1-N2-C4-C5 60°; C7-C9-C10-O11 -61°; C9-C10-O11-H27 67°; hydrogen bond O11-H···O8 2.13 Å	3.82
5	C1-N2-C4-C5 -75°; C7-C9-C10-O11 64°; C9-C10-O11-H27 -62°; hydrogen bond O11-H···O8 2.08 Å	3.96

CN(C)[C@H]1CCC(=O)[C@@H](CO)C1:

conformer	shape	energy above the lowest (kcal/mol)
1	C1-N2-C4-C5 162°; C7-C9-C10-O11 -62°; C9-C10-O11-H27 66°; hydrogen bond O11-H···O8 2.13 Å	0.00
2	C1-N2-C4-C5 -54°; C7-C9-C10-O11 -62°; C9-C10-O11-H27 66°; hydrogen bond O11-H···O8 2.13 Å	0.08
3	C1-N2-C4-C5 162°; C7-C9-C10-O11 62°; C9-C10-O11-H27 -68°; hydrogen bond O11-H···O8 2.16 Å	0.18
4	C1-N2-C4-C5 -55°; C7-C9-C10-O11 61°; C9-C10-O11-H27 -68°; hydrogen bond O11-H···O8 2.15 Å	0.24
5	C1-N2-C4-C5 61°; C7-C9-C10-O11 62°; C9-C10-O11-H27 -68°; hydrogen bond O11-H···O8 2.16 Å	0.55

CN(C)[C@H]1CCC(=O)[C@H](Cl)C1:

conformer	shape	energy above the lowest (kcal/mol)
1	C1-N2-C4-C5 -179°	0.00
2	C1-N2-C4-C5 -51°	3.98
3	C1-N2-C4-C5 160°	4.51
4	C1-N2-C4-C5 173°	4.71
5	C1-N2-C4-C5 171°	4.96